Calculated conformers of CS(=O)(=O)c1cccc(O[C@H]2CCC[C@H](/C=C/[C@@H]3CCOC3)C2)c1 (isolated molecules, atoms numbered as in the SMILES, hydrogens last, machine-learned potential, ±0.1 kcal/mol)

| conformer | shape | relative energy (kcal/mol) |
| --- | --- | --- |
| 1 | C1-S2-C5-C6 -84°; C8-C9-O10-C11 -179°; C9-O10-C11-C12 158°; C14-C15-C16-C17 1°; C16-C17-C18-C19 -126°; O10 on C11 equatorial; C16 on C15 axial | 0.00 |
| 2 | C1-S2-C5-C6 94°; C8-C9-O10-C11 177°; C9-O10-C11-C12 162°; C14-C15-C16-C17 8°; C16-C17-C18-C19 55°; O10 on C11 equatorial; C16 on C15 axial | 0.81 |
| 3 | C1-S2-C5-C6 92°; C8-C9-O10-C11 -1°; C9-O10-C11-C12 160°; C14-C15-C16-C17 6°; C16-C17-C18-C19 -128°; O10 on C11 equatorial; C16 on C15 axial | 1.82 |
| 4 | C1-S2-C5-C6 -87°; C8-C9-O10-C11 61°; C9-O10-C11-C12 72°; C14-C15-C16-C17 120°; C16-C17-C18-C19 -126°; O10 on C11 equatorial; C16 on C15 axial | 3.84 |
| 5 | C1-S2-C5-C6 -93°; C8-C9-O10-C11 -61°; C9-O10-C11-C12 166°; C14-C15-C16-C17 -137°; C16-C17-C18-C19 124°; O10 on C11 equatorial; C16 on C15 axial | 3.97 |